# Calculated heats of reaction (isolated molecules, 298.15 K, from a machine-learned potential, ±3 kJ/mol)

| reaction | type | reaction enthalpy (kJ/mol) |
| --- | --- | --- |
| N#CCC(=O)C(=O)CC(F)(F)F + CO -> COC(O)(CC(F)(F)F)C(=O)CC#N | addition of methanol to the carbonyl group | -57 |
| N#CCC(=O)C(=O)CC(F)(F)F + O -> N#CCC(=O)C(O)(O)CC(F)(F)F | hydration of the carbonyl group | -39 |
| N#CCC(=O)C(=O)CC(F)(F)F + ClCl -> N#CC(Cl)C(=O)C(=O)CC(F)(F)F + Cl | chlorination of a saturated carbon | -81 |
| N#CCC(=O)C(=O)CC(F)(F)F + ClCl -> N#CCC(=O)C(=O)C(Cl)C(F)(F)F + Cl | chlorination of a saturated carbon | -85 |
| N#CCC(=O)C(=O)CC(F)(F)F + O -> NC(=O)CC(=O)C(=O)CC(F)(F)F | addition of water to the C≡N bond | -92 |
| N#CCC(=O)C(=O)CC(F)(F)F + C#N -> N#CCC(O)(C#N)C(=O)CC(F)(F)F | addition of hydrogen cyanide to the carbonyl group | -49 |
| N#CCC(=O)C(=O)CC(F)(F)F + CO -> COC(O)(CC#N)C(=O)CC(F)(F)F | addition of methanol to the carbonyl group | -59 |
| N#CCC(=O)C(=O)CC(F)(F)F + NO -> N#CCC(=NO)C(=O)CC(F)(F)F + O | oxime formation | -67 |